Conformers of CO[C@@H]1CCN(S)C1 (computed, isolated molecules, atoms numbered as in the SMILES, hydrogens last, machine-learned potential, ±0.4 kJ/mol)

| conformer | shape | energy above the lowest (kJ/mol) |
| --- | --- | --- |
| 1 | C1-O2-C3-C4 -79°; C5-N6-S7-H17 -64° | 0.00 |
| 2 | C1-O2-C3-C4 -174°; C5-N6-S7-H17 -64° | 0.21 |
| 3 | C1-O2-C3-C4 -168°; C5-N6-S7-H17 63° | 2.15 |
| 4 | C1-O2-C3-C4 66°; C5-N6-S7-H17 62° | 7.30 |
| 5 | C1-O2-C3-C4 52°; C5-N6-S7-H17 -65° | 12.11 |